# Calculated conformers of NC/C=C/[C@H]1C[C@@H]1[SiH3] (isolated molecules, atoms numbered as in the SMILES, hydrogens last, from a machine-learned potential, ±0.1 kcal/mol)

conformer: shape | relative energy (kcal/mol)
- 1: H9-N1-C2-C3 -176°; N1-C2-C3-C4 -122°; C3-C4-C5-C6 -92° | 0.00
- 2: H9-N1-C2-C3 53°; N1-C2-C3-C4 -116°; C3-C4-C5-C6 -92° | 0.12
- 3: H9-N1-C2-C3 -176°; N1-C2-C3-C4 -122°; C3-C4-C5-C6 -36° | 0.63
- 4: H9-N1-C2-C3 -64°; N1-C2-C3-C4 -116°; C3-C4-C5-C6 -35° | 0.79
- 5: H9-N1-C2-C3 -175°; N1-C2-C3-C4 5°; C3-C4-C5-C6 -35° | 1.25